Computed binding of pairs of molecules (gas phase, best geometry found, against the relaxed molecules far apart, ±0.1 kcal/mol):

{"pair": "CN(C)C1CC1 with CF", "binding_energy_kcal_per_mol": 3.3}
{"pair": "[C-]#[N+]C with c1ccoc1", "binding_energy_kcal_per_mol": 3.6}
{"pair": "N/C=C/[C@@H]1CO1 with C#C", "binding_energy_kcal_per_mol": 4.0}
{"pair": "CSC with C=O", "binding_energy_kcal_per_mol": 4.8}
{"pair": "O=C1C[C@@H](Br)N1 with ClC(Cl)Cl", "binding_energy_kcal_per_mol": 5.8}
{"pair": "C/[N+]([O-])=C/CF with CC#N", "binding_energy_kcal_per_mol": 6.9}
{"pair": "COC=O with Oc1ccccc1", "binding_energy_kcal_per_mol": 7.4}
{"pair": "NC=O with O=CC=O", "binding_energy_kcal_per_mol": 7.8}